Conformers (computed, gas phase, atoms numbered as in the SMILES, hydrogens last, machine-learned potential, ±0.004 eV)

O=C(OCC1CC1)[C@@H](O)F:

conformer  shape                                                                                                                     energy above the lowest (eV)
1          O1-C2-O3-C4 -1°; C2-O3-C4-C5 95°; O3-C4-C5-C6 -154°; O1-C2-C8-O9 -21°; C2-C8-O9-H19 28°; hydrogen bond O9-H···O1 2.15 Å   0.000
2          O1-C2-O3-C4 -3°; C2-O3-C4-C5 180°; O3-C4-C5-C6 -152°; O1-C2-C8-O9 -20°; C2-C8-O9-H19 27°; hydrogen bond O9-H···O1 2.14 Å  0.008
3          O1-C2-O3-C4 -3°; C2-O3-C4-C5 -180°; O3-C4-C5-C6 -37°; O1-C2-C8-O9 -19°; C2-C8-O9-H19 27°; hydrogen bond O9-H···O1 2.15 Å  0.052
4          O1-C2-O3-C4 4°; C2-O3-C4-C5 94°; O3-C4-C5-C6 -153°; O1-C2-C8-O9 145°; C2-C8-O9-H19 41°                                    0.076
5          O1-C2-O3-C4 1°; C2-O3-C4-C5 -178°; O3-C4-C5-C6 -151°; O1-C2-C8-O9 143°; C2-C8-O9-H19 42°                                  0.086

O=C(OCC1CC1)[C@@H](O)[N+](=O)[O-]:

conformer  shape                                                                                                                     energy above the lowest (eV)
1          O1-C2-O3-C4 -5°; C2-O3-C4-C5 -76°; O3-C4-C5-C6 -142°; O1-C2-C8-O9 -12°; C2-C8-O9-H21 25°; hydrogen bond O9-H···O1 2.13 Å  0.000
2          O1-C2-O3-C4 -1°; C2-O3-C4-C5 94°; O3-C4-C5-C6 -155°; O1-C2-C8-O9 -10°; C2-C8-O9-H21 25°; hydrogen bond O9-H···O1 2.13 Å   0.011
3          O1-C2-O3-C4 -2°; C2-O3-C4-C5 -177°; O3-C4-C5-C6 80°; O1-C2-C8-O9 -10°; C2-C8-O9-H21 23°; hydrogen bond O9-H···O1 2.12 Å   0.018
4          O1-C2-O3-C4 -2°; C2-O3-C4-C5 -178°; O3-C4-C5-C6 -80°; O1-C2-C8-O9 -10°; C2-C8-O9-H21 24°; hydrogen bond O9-H···O1 2.12 Å  0.021
5          O1-C2-O3-C4 -3°; C2-O3-C4-C5 -174°; O3-C4-C5-C6 35°; O1-C2-C8-O9 -10°; C2-C8-O9-H21 24°; hydrogen bond O9-H···O1 2.14 Å   0.053

O=C(OCCO)[C@@H](O)Cl:

conformer  shape                                                                                                                                                    energy above the lowest (eV)
1          O1-C2-O3-C4 -10°; C2-O3-C4-C5 -80°; O3-C4-C5-O6 -60°; C4-C5-O6-H14 67°; O1-C2-C7-O8 -19°; hydrogen bond O8-H···O1 2.15 Å                                 0.000
2          O1-C2-O3-C4 -4°; C2-O3-C4-C5 -171°; O3-C4-C5-O6 65°; C4-C5-O6-H14 -60°; O1-C2-C7-O8 -19°; hydrogen bond O8-H···O1 2.15 Å                                 0.019
3          O1-C2-O3-C4 -2°; C2-O3-C4-C5 92°; O3-C4-C5-O6 -57°; C4-C5-O6-H14 -40°; O1-C2-C7-O8 -22°; hydrogen bond O6-H···O1 2.30 Å; hydrogen bond O8-H···O1 2.17 Å  0.045
4          O1-C2-O3-C4 -3°; C2-O3-C4-C5 90°; O3-C4-C5-O6 64°; C4-C5-O6-H14 -62°; O1-C2-C7-O8 -21°; hydrogen bond O8-H···O1 2.17 Å                                   0.057
5          O1-C2-O3-C4 -3°; C2-O3-C4-C5 -178°; O3-C4-C5-O6 -71°; C4-C5-O6-H14 171°; O1-C2-C7-O8 -20°; hydrogen bond O8-H···O1 2.14 Å                                0.081